## Bond dissociation enthalpies (computed, gas phase, 298.15 K, machine-learned potential, ±2 kJ/mol)

### c1nnc2scnc2n1

bond: radicals formed; bond dissociation enthalpy (kJ/mol)
- C-H: [c]1nc2ncnnc2s1 + hydrogen atom ([H]); 460.4
- C-H: [c]1nnc2scnc2n1 + hydrogen atom ([H]); 464.0

### c1nncc2c1CCO2

- C-H: [CH]1COc2cnncc21 + hydrogen atom ([H]); 361.4
- C-H: [CH]1Cc2cnncc2O1 + hydrogen atom ([H]); 398.9
- C-H: [c]1nncc2c1CCO2 + hydrogen atom ([H]); 455.6
- C-H: [c]1nncc2c1OCC2 + hydrogen atom ([H]); 458.0

### c1nncc2c1CO2

- C-H: [CH]1Oc2cnncc21 + hydrogen atom ([H]); 400.9
- C-H: [c]1nncc2c1OC2 + hydrogen atom ([H]); 457.2
- C-H: [c]1nncc2c1CO2 + hydrogen atom ([H]); 458.6

### c1nncc2cocc12

- C-H: [c]1nncc2cocc12 + hydrogen atom ([H]); 442.9
- C-H: [c]1occ2cnncc12 + hydrogen atom ([H]); 505.2

### c1nncc2nocc12

- C-H: [c]1nncc2nocc12 + hydrogen atom ([H]); 445.8
- C-H: [c]1nncc2conc12 + hydrogen atom ([H]); 449.9
- C-H: [c]1onc2cnncc12 + hydrogen atom ([H]); 499.8

### c1nncc2nscc12

- C-H: [c]1nncc2nscc12 + hydrogen atom ([H]); 445.4
- C-H: [c]1nncc2csnc12 + hydrogen atom ([H]); 450.4
- C-H: [c]1snc2cnncc12 + hydrogen atom ([H]); 494.5

### c1nnnc2c1CCC2

- C-H: [CH]1CCc2nnncc21 + hydrogen atom ([H]); 363.1
- C-H: [CH]1CCc2cnnnc21 + hydrogen atom ([H]); 372.2
- C-H: [CH]1Cc2cnnnc2C1 + hydrogen atom ([H]); 407.3
- C-H: [c]1nnnc2c1CCC2 + hydrogen atom ([H]); 447.9

### c1nnnc2c1CCN2

- C-H: [CH]1CNc2nnncc21 + hydrogen atom ([H]); 352.4
- C-H: [CH]1Cc2cnnnc2N1 + hydrogen atom ([H]); 381.7
- N-H: c1nnnc2c1CC[N]2 + hydrogen atom ([H]); 398.4
- C-H: [c]1nnnc2c1CCN2 + hydrogen atom ([H]); 453.8